## Enthalpies of homolysis (calculated, isolated molecules, 298.15 K, from a machine-learned potential, ±1.8 kJ/mol)

### FCc1nc[nH]n1

| bond | radicals formed | enthalpy of homolysis (kJ/mol) |
| --- | --- | --- |
| C-F | fluorine atom, [F] + [CH2]c1nc[nH]n1 | 421 |
| C-C | [CH2]F + [c]1nc[nH]n1 | 462 |
| C-H | F[CH]c1nc[nH]n1 + hydrogen atom, [H] | 383 |
| C-H | FCc1n[c][nH]n1 + hydrogen atom, [H] | 496 |
| N-H | FCC1=N[N]C=N1 + hydrogen atom, [H] | 458 |

### O=Cc1ccoc1

| bond | radicals formed | enthalpy of homolysis (kJ/mol) |
| --- | --- | --- |
| C-C | formyl radical, [CH]=O + [c]1ccoc1 | 443 |
| C-H | O=[C]c1ccoc1 + hydrogen atom, [H] | 378 |
| C-H | O=Cc1[c]coc1 + hydrogen atom, [H] | 509 |
| C-H | O=Cc1c[c]oc1 + hydrogen atom, [H] | 504 |
| C-H | O=Cc1[c]occ1 + hydrogen atom, [H] | 502 |

### FC1CCCCO1

| bond | radicals formed | enthalpy of homolysis (kJ/mol) |
| --- | --- | --- |
| C-F | fluorine atom, [F] + [CH]1CCCCO1 | 496 |
| C-H | F[C]1CCCCO1 + hydrogen atom, [H] | 413 |
| C-H | FC1[CH]CCCO1 + hydrogen atom, [H] | 422 |
| C-H | FC1C[CH]CCO1 + hydrogen atom, [H] | 417 |
| C-H | FC1CC[CH]CO1 + hydrogen atom, [H] | 420 |
| C-H | FC1CCC[CH]O1 + hydrogen atom, [H] | 408 |

### CC(=O)N=CC=O

| bond | radicals formed | enthalpy of homolysis (kJ/mol) |
| --- | --- | --- |
| C-C | methyl radical, [CH3] + O=[C]N=CC=O | 268 |
| C-N | acetyl radical, C[C]=O + [N]=CC=O | 317 |
| C-C | [CH]=NC(C)=O + formyl radical, [CH]=O | 343 |
| C-H | [CH2]C(=O)N=CC=O + hydrogen atom, [H] | 406 |
| C-H | CC(=O)N=[C]C=O + hydrogen atom, [H] | 406 |
| C-H | CC(=O)N=C[C]=O + hydrogen atom, [H] | 351 |